**Conformers, computed (gas phase, atoms numbered as in the SMILES, hydrogens last, from a machine-learned potential, ±0.4 kJ/mol)**

C1=CN(Cc2ccccc2)C=CN1

conformer: shape, ΔE (kJ/mol)
1: C2-N3-C4-C5 -166°; N3-C4-C5-C6 43°, 0.0
2: C2-N3-C4-C5 -81°; N3-C4-C5-C6 61°, 5.2
3: C2-N3-C4-C5 70°; N3-C4-C5-C6 -178°, 5.8

CC#CCC(=O)CCCO

1: C3-C4-C5-O6 -136°; C4-C5-C7-C8 -102°; C5-C7-C8-C9 -50°; C7-C8-C9-O10 -50°; C8-C9-O10-H22 78°; hydrogen bond O10-H···O6 2.13 Å, 0.0
2: C3-C4-C5-O6 -155°; C4-C5-C7-C8 172°; C5-C7-C8-C9 86°; C7-C8-C9-O10 -51°; C8-C9-O10-H22 -36°; hydrogen bond O10-H···O6 2.08 Å, 0.6
3: C3-C4-C5-O6 120°; C4-C5-C7-C8 -95°; C5-C7-C8-C9 -52°; C7-C8-C9-O10 -49°; C8-C9-O10-H22 78°; hydrogen bond O10-H···O6 2.15 Å, 2.5
4: C3-C4-C5-O6 -142°; C4-C5-C7-C8 168°; C5-C7-C8-C9 -70°; C7-C8-C9-O10 -60°; C8-C9-O10-H22 178°, 2.5
5: C3-C4-C5-O6 5°; C4-C5-C7-C8 97°; C5-C7-C8-C9 52°; C7-C8-C9-O10 49°; C8-C9-O10-H22 -79°; hydrogen bond O10-H···O6 2.14 Å, 5.0